Calculated electron affinities of radicals (gas phase, 298.15 K, ±2 kJ/mol)

radical	anion	electron affinity (kJ/mol)
FC(F)(F)C1=CC=C(C(F)(F)F)[N]1	FC(F)(F)c1ccc(C(F)(F)F)[n-]1	349.0
COC(=O)c1ccc([N]C(C)=O)[nH]1	COC(=O)c1ccc([N-]C(C)=O)[nH]1	263.7
[CH2]C(=O)Nc1ccc(C(=O)OC)[nH]1	[CH2-]C(=O)Nc1ccc(C(=O)OC)[nH]1	223.6
COC(=O)C1=CC=C(NC(C)=O)[N]1	COC(=O)c1ccc(NC(C)=O)[n-]1	262.1
CC(C)CCCC[CH]C(N)=O	CC(C)CCCC[CH-]C(N)=O	147.6
CC(C)CCCCCC([NH])=O	CC(C)CCCCCC([NH-])=O	275.2
COCCC[NH]	COCCC[NH-]	76.1
[C]#CC1CCC1	[C-]#CC1CCC1	279.5
[CH2]C(=O)NC1CC(C(=O)O)OC1=O	[CH2-]C(=O)NC1CC(C(=O)O)OC1=O	264.2
CC(=O)[N]C1CC(C(=O)O)OC1=O	CC(=O)[N-]C1CC(C(=O)O)OC1=O	381.5
CC(=O)N[C]1CC(C(=O)O)OC1=O	CC(=O)N[C-]1CC(C(=O)O)OC1=O	231.4
CC(=O)NC1C[C](C(=O)O)OC1=O	CC(=O)NC1C[C-](C(=O)O)OC1=O	204.5
CC(=O)NC1CC(C([O])=O)OC1=O	CC(=O)NC1CC(C(=O)[O-])OC1=O	411.6
CNC1C[C]1C#N	CNC1C[C-]1C#N	188.8
COc1ccc(C=NC(=O)[CH]C(F)F)cc1	COc1ccc(C=NC(=O)[CH-]C(F)F)cc1	268.6
[C]#Cc1cc(CN)cc(S(C)(=O)=O)n1	[C-]#Cc1cc(CN)cc(S(C)(=O)=O)n1	374.4
C#Cc1cc(C[NH])cc(S(C)(=O)=O)n1	C#Cc1cc(C[NH-])cc(S(C)(=O)=O)n1	168.3
C#Cc1cc(CN)cc(S([CH2])(=O)=O)n1	C#Cc1cc(CN)cc(S([CH2-])(=O)=O)n1	239.6
[O]CCn1ccc(Br)c1	[O-]CCn1ccc(Br)c1	244.6